Effects of one substituent (calculated, isolated molecules, 298.15 K, ±0.5 kcal/mol)

Bond dissociation enthalpy

{"substituent": "ethynyl", "molecule": "C#CCC(CN)c1ccc(C(F)(F)F)cc1", "product": "C#CCC(C[NH])c1ccc(C(F)(F)F)cc1 + [H]", "bond_dissociation_enthalpy_kcal_per_mol": 99.9}
{"substituent": "fluoro", "molecule": "NCC(CF)c1ccc(C(F)(F)F)cc1", "product": "[NH]CC(CF)c1ccc(C(F)(F)F)cc1 + [H]", "bond_dissociation_enthalpy_kcal_per_mol": 99.7}
{"substituent": "ethyl", "molecule": "CCCC(CN)c1ccc(C(F)(F)F)cc1", "product": "CCCC(C[NH])c1ccc(C(F)(F)F)cc1 + [H]", "bond_dissociation_enthalpy_kcal_per_mol": 100.9}
{"substituent": "fluoromethyl", "molecule": "NCC(CCF)c1ccc(C(F)(F)F)cc1", "product": "[NH]CC(CCF)c1ccc(C(F)(F)F)cc1 + [H]", "bond_dissociation_enthalpy_kcal_per_mol": 101.1}
{"substituent": "H", "molecule": "CC(CN)c1ccc(C(F)(F)F)cc1", "product": "CC(C[NH])c1ccc(C(F)(F)F)cc1 + [H]", "bond_dissociation_enthalpy_kcal_per_mol": 100.3}

Deprotonation enthalpy

{"substituent": "phenyl", "molecule": "N#CCCCCc1ccccc1", "product": "N#C[CH-]CCCc1ccccc1", "deprotonation_enthalpy_kcal_per_mol": 369.9}
{"substituent": "acetoxy", "molecule": "CC(=O)OCCCCC#N", "product": "CC(=O)OCCC[CH-]C#N", "deprotonation_enthalpy_kcal_per_mol": 371.1}
{"substituent": "dimethylamino", "molecule": "CN(C)CCCCC#N", "product": "CN(C)CCC[CH-]C#N", "deprotonation_enthalpy_kcal_per_mol": 375.2}
{"substituent": "trifluoromethyl", "molecule": "N#CCCCCC(F)(F)F", "product": "N#C[CH-]CCCC(F)(F)F", "deprotonation_enthalpy_kcal_per_mol": 366.1}
{"substituent": "ethyl", "molecule": "CCCCCCC#N", "product": "CCCCC[CH-]C#N", "deprotonation_enthalpy_kcal_per_mol": 373.6}

Proton affinity

{"substituent": "mercapto", "molecule": "C#Cc1cc(S)[nH]n1", "product": "C#Cc1cc(S)[nH][nH+]1", "proton_affinity_kcal_per_mol": 212.5}
{"substituent": "carboxy", "molecule": "C#Cc1cc(C(=O)O)[nH]n1", "product": "C#Cc1cc(C(=O)O)[nH][nH+]1", "proton_affinity_kcal_per_mol": 207.9}
{"substituent": "trifluoromethyl", "molecule": "C#Cc1cc(C(F)(F)F)[nH]n1", "product": "C#Cc1cc(C(F)(F)F)[nH][nH+]1", "proton_affinity_kcal_per_mol": 203.9}
{"substituent": "hydroxy", "molecule": "C#Cc1cc(O)[nH]n1", "product": "C#Cc1cc(O)[nH][nH+]1", "proton_affinity_kcal_per_mol": 216.5}
{"substituent": "vinyl", "molecule": "C#Cc1cc(C=C)[nH]n1", "product": "C#Cc1cc(C=C)[nH][nH+]1", "proton_affinity_kcal_per_mol": 216.7}